**Bonds broken and formed, computed (isolated molecules, 298.15 K, bond dissociation enthalpies in kcal/mol, machine-learned potential, ±0.5 kcal/mol)**

NC(=O)c1cc(C(=O)O)on1 + hydrogen sulfide (S) -> NC(=O)c1cc(S)on1 + formic acid (O=CO): ΔH 7.6 kcal/mol
  broken: C-C in NC(=O)c1cc(C(=O)O)on1 108.8, S-H in hydrogen sulfide (S) 90.9
  formed: C-S in NC(=O)c1cc(S)on1 93.7, C-H in formic acid (O=CO) 98.4